Heats of reaction (computed, isolated molecules, 298.15 K, machine-learned potential, ±3 kJ/mol):

reaction: type | ΔH (kJ/mol) | ΔG (kJ/mol) | log10 K
acetic acid, CC(=O)O + CCc1nc(N)c[nH]1 = CCc1nc(NC(C)=O)c[nH]1 + water, O: reverse of the hydrolysis of the C(=O)-N bond | -24.7 | -17.9 | 3.1
CCc1nc(O)c([N+](=O)[O-])[nH]1 + water, O = CCc1nc(O)c[nH]1 + nitric acid, O[N+](=O)[O-]: reverse of the nitration of the aromatic ring with nitric acid | 138.1 | 129.9 | -22.8
CCc1nc(OCCl)c[nH]1 + hydrogen chloride, Cl = CCc1nc(OC)c[nH]1 + chlorine, ClCl: reverse of the chlorination of a saturated carbon | 130.9 | 127.3 | -22.3
CCc1nc([N+](=O)[O-])c([N+](=O)[O-])[nH]1 + water, O = CCc1nc([N+](=O)[O-])c[nH]1 + nitric acid, O[N+](=O)[O-]: reverse of the nitration of the aromatic ring with nitric acid | 78.7 | 72.9 | -12.8
CN(C)c1c[nH]c(Cl)n1 + hydrogen bromide, Br = CN(C)c1c[nH]c(Br)n1 + hydrogen chloride, Cl: reverse of the exchange of bromine for chlorine | -3.3 | -3.3 | 0.6
CN(CCl)c1c[nH]c(C(=O)O)n1 + hydrogen chloride, Cl = CN(C)c1c[nH]c(C(=O)O)n1 + chlorine, ClCl: reverse of the chlorination of a saturated carbon | 138.7 | 135.4 | -23.7
CN(C)c1nc(C(F)(F)F)[nH]c1[N+](=O)[O-] + water, O = CN(C)c1c[nH]c(C(F)(F)F)n1 + nitric acid, O[N+](=O)[O-]: reverse of the nitration of the aromatic ring with nitric acid | 112.3 | 105.6 | -18.5
CN(C)c1nc(C(N)=O)[nH]c1Cl + hydrogen chloride, Cl = CN(C)c1c[nH]c(C(N)=O)n1 + chlorine, ClCl: reverse of the chlorination of the aromatic ring | 100.6 | 98.8 | -17.3
CN(CCl)c1c[nH]c(C=O)n1 + hydrogen chloride, Cl = CN(C)c1c[nH]c(C=O)n1 + chlorine, ClCl: reverse of the chlorination of a saturated carbon | 139.9 | 136.9 | -24.0
CN(C)c1c[nH]c(C(N)Cl)n1 + hydrogen chloride, Cl = CN(C)c1c[nH]c(CN)n1 + chlorine, ClCl: reverse of the chlorination of a saturated carbon | 130.2 | 126.8 | -22.2
CN(CCl)c1c[nH]c(Cc2ccccc2)n1 + hydrogen chloride, Cl = CN(C)c1c[nH]c(Cc2ccccc2)n1 + chlorine, ClCl: reverse of the chlorination of a saturated carbon | 144.4 | 141.3 | -24.7